# Calculated conformers (gas phase, atoms numbered as in the SMILES, hydrogens last, ±0.1 kcal/mol)

## CCc1cc(F)cc(B(O)O)c1NS(=O)(=O)c1cncnc1

| conformer | shape | relative energy (kcal/mol) |
| --- | --- | --- |
| 1 | C1-C2-C3-C4 -97°; C7-C8-B9-O10 -23°; C8-B9-O10-H30 178°; C8-B9-O11-H31 13°; C8-C12-N13-S14 -77° | 0.00 |
| 2 | C1-C2-C3-C4 62°; C7-C8-B9-O10 140°; C8-B9-O10-H30 179°; C8-B9-O11-H31 -12°; C8-C12-N13-S14 -70°; hydrogen bond N13-H···O10 2.30 Å | 1.91 |
| 3 | C1-C2-C3-C4 67°; C7-C8-B9-O10 24°; C8-B9-O10-H30 -177°; C8-B9-O11-H31 11°; C8-C12-N13-S14 -96°; hydrogen bond O11-H···O16 1.86 Å | 2.85 |
| 4 | C1-C2-C3-C4 -103°; C7-C8-B9-O10 25°; C8-B9-O10-H30 -177°; C8-B9-O11-H31 12°; C8-C12-N13-S14 -96°; hydrogen bond O11-H···O15 1.84 Å | 3.19 |
| 5 | C1-C2-C3-C4 62°; C7-C8-B9-O10 -29°; C8-B9-O10-H30 178°; C8-B9-O11-H31 176°; C8-C12-N13-S14 -69° | 4.01 |

## CCc1ccc2nc(C(F)(F)F)[nH]c2c1

| conformer | shape | relative energy (kcal/mol) |
| --- | --- | --- |
| 1 | C1-C2-C3-C4 77°; N7-C8-C9-F10 174° | 0.00 |
| 2 | C1-C2-C3-C4 -86°; N7-C8-C9-F10 -61° | 0.04 |
| 3 | C1-C2-C3-C4 -15°; N7-C8-C9-F10 178° | 1.26 |

## FC(F)(F)c1nnc(Oc2nc(Br)ns2)c(Cl)n1

| conformer | shape | relative energy (kcal/mol) |
| --- | --- | --- |
| 1 | F1-C2-C5-N6 1°; N7-C8-O9-C10 0°; C8-O9-C10-N11 -180° | 0.00 |
| 2 | F1-C2-C5-N6 -2°; N7-C8-O9-C10 -110°; C8-O9-C10-N11 6° | 3.34 |

## OCCc1cnc(/C=N\O)c2ncccc12

| conformer | shape | relative energy (kcal/mol) |
| --- | --- | --- |
| 1 | H17-O1-C2-C3 63°; O1-C2-C3-C4 -65°; C2-C3-C4-C5 97°; N6-C7-C8-N9 0°; C8-N9-O10-H24 0°; hydrogen bond O10-H···N6 1.73 Å | 0.00 |
| 2 | H17-O1-C2-C3 -174°; O1-C2-C3-C4 -176°; C2-C3-C4-C5 -99°; N6-C7-C8-N9 0°; C8-N9-O10-H24 0°; hydrogen bond O10-H···N6 1.73 Å | 0.35 |
| 3 | H17-O1-C2-C3 -177°; O1-C2-C3-C4 -69°; C2-C3-C4-C5 5°; N6-C7-C8-N9 1°; C8-N9-O10-H24 0°; hydrogen bond O10-H···N6 1.72 Å | 1.40 |
| 4 | H17-O1-C2-C3 65°; O1-C2-C3-C4 65°; C2-C3-C4-C5 -4°; N6-C7-C8-N9 0°; C8-N9-O10-H24 0°; hydrogen bond O10-H···N6 1.72 Å | 1.74 |
| 5 | H17-O1-C2-C3 -70°; O1-C2-C3-C4 -178°; C2-C3-C4-C5 1°; N6-C7-C8-N9 -1°; C8-N9-O10-H24 0°; hydrogen bond O10-H···N6 1.73 Å | 2.04 |

## CC(=O)OC(C)(C)Cc1ccccc1

| conformer | shape | relative energy (kcal/mol) |
| --- | --- | --- |
| 1 | C1-C2-O4-C5 -179°; C2-O4-C5-C6 -62°; O4-C5-C8-C9 52°; C5-C8-C9-C10 -90° | 0.00 |
| 2 | C1-C2-O4-C5 179°; C2-O4-C5-C6 -60°; O4-C5-C8-C9 65°; C5-C8-C9-C10 -83° | 0.66 |
| 3 | C1-C2-O4-C5 178°; C2-O4-C5-C6 65°; O4-C5-C8-C9 67°; C5-C8-C9-C10 100° | 0.69 |
| 4 | C1-C2-O4-C5 180°; C2-O4-C5-C6 -60°; O4-C5-C8-C9 173°; C5-C8-C9-C10 -93° | 0.73 |
| 5 | C1-C2-O4-C5 180°; C2-O4-C5-C6 62°; O4-C5-C8-C9 180°; C5-C8-C9-C10 -90° | 0.92 |

## N#C[C@H]1CC[C@H](SCC=O)[C@H]1S(N)(=O)=O

| conformer | shape | relative energy (kcal/mol) |
| --- | --- | --- |
| 1 | C5-C6-S7-C8 168°; C6-S7-C8-C9 -63°; S7-C8-C9-O10 -4°; C6-C11-S12-N13 -172°; C11-S12-N13-H26 -96° | 0.00 |
| 2 | C5-C6-S7-C8 -44°; C6-S7-C8-C9 -64°; S7-C8-C9-O10 107°; C6-C11-S12-N13 -172°; C11-S12-N13-H26 131° | 0.78 |
| 3 | C5-C6-S7-C8 173°; C6-S7-C8-C9 -79°; S7-C8-C9-O10 -121°; C6-C11-S12-N13 -171°; C11-S12-N13-H26 -97° | 0.88 |
| 4 | C5-C6-S7-C8 169°; C6-S7-C8-C9 81°; S7-C8-C9-O10 4°; C6-C11-S12-N13 74°; C11-S12-N13-H26 -132° | 1.70 |
| 5 | C5-C6-S7-C8 167°; C6-S7-C8-C9 -74°; S7-C8-C9-O10 109°; C6-C11-S12-N13 -169°; C11-S12-N13-H26 130° | 1.80 |